## Computed proton affinities (isolated molecules, 298.15 K, ±0.02 eV)

### NCN1CCN(CO)CC1

| ion formed | atom | proton affinity (eV) |
| --- | --- | --- |
| NC[NH+]1CCN(CO)CC1 | N | 10.177 |
| NCN1CC[NH+](CO)CC1 | N | 9.992 |
| [NH3+]CN1CCN(CO)CC1 | N | 9.749 |

### CS(=O)(=O)c1cc(Cl)nnn1

| ion formed | atom | proton affinity (eV) |
| --- | --- | --- |
| CS(=O)(=O)c1cc(Cl)n[nH+]n1 | N | 8.608 |
| CS(=O)(=O)c1cc(Cl)nn[nH+]1 | N | 8.587 |
| CS(=O)(=O)c1cc(Cl)[nH+]nn1 | N | 8.505 |
| CS(=O)(=[OH+])c1cc(Cl)nnn1 | O | 7.908 |

### Nc1c[nH]c(NO)c1

| ion formed | atom | proton affinity (eV) |
| --- | --- | --- |
| [NH3+]c1c[nH]c(NO)c1 | N | 9.480 |
| Nc1c[nH]c([NH2+]O)c1 | N | 9.010 |